**Computed tautomers (isolated molecules, 298.15 K, machine-learned potential, ±1.8 kJ/mol)**

tautomer A,tautomer B,ΔH (A to B) (kJ/mol),ΔG (A to B) (kJ/mol)
CCc1nn[nH]n1,CCc1nnn[nH]1,7,6
CC(=O)NCNCC(=O)O,CC(O)=NCNC=C(O)O,152,153
CC(=O)NCNCC(=O)O,C=C(O)NCNC=C(O)O,196,203
CC(=O)NCNCC(=O)O,C=C(O)NCNCC(=O)O,109,112
CC(=O)NCNCC(=O)O,CC(O)=NCNCC(=O)O,57,60
N#CCC(=O)CN,N#CCC(O)C=N,19,23
N#CCC(=O)CN,N#CCC(O)=CN,18,22
N#CCC(=O)CN,N#CC=C(O)CN,7,11
CCOC(=O)NCC(C)=O,C=C(O)CNC(=O)OCC,44,50
CCOC(=O)NCC(C)=O,CCOC(O)=NC=C(C)O,95,100
CCOC(=O)NCC(C)=O,C=C(O)CN=C(O)OCC,127,132
C=CCC(=O)CCN,CC=CC(=O)CCN,-19,-18
C=CCC(=O)CCN,CC=CC(O)=CCN,6,9
C=CCC(=O)CCN,C=CC=C(O)CCN,12,16
C=CCC(=O)CCN,C=CCC(O)=CCN,29,32
C=CC1CCC(=O)C(C(N)=O)C1,C=CC1CCC(=O)C(=C(N)O)C1,12,15
C=CC1CCC(=O)C(C(N)=O)C1,C=CC1CC=C(O)C(=C(N)O)C1,108,110
C=CC1CCC(=O)C(C(N)=O)C1,C=CC1CCC(=O)C(C(=N)O)C1,55,59
C=CC1CCC(=O)C(C(N)=O)C1,C=CC1CC=C(O)C(C(N)=O)C1,39,41
CC(C)(C)C(O)C(=O)OCS(C)(=O)=O,CC(C)(C)C(O)=C(O)OCS(C)(=O)=O,107,108
CC(C)(C)C(O)C(=O)OCS(C)(=O)=O,CC(C)(C)C(=O)C(O)OCS(C)(=O)=O,45,44
C=CC=CC(O)C(C)=O,C=CCCC(=O)C(C)=O,-25,-28
C=CC=CC(O)C(C)=O,C=C(O)C(=O)C=CCC,-21,-17
C=CC=CC(O)C(C)=O,C=CC=CC(=O)C(C)O,-8,-6
C=CC=CC(O)C(C)=O,CCC=CC(=O)C(C)=O,-40,-41
Cc1ncc(C#N)cn1,C=C1N=CC(C#N)=CN1,89,91
COc1cc(F)cc(O)n1,COc1cc(F)cc(=O)[nH]1,17,16
C=CC(CC(C=C)S(C)=O)NC(C)=O,C=CC(CC(C=C)S(C)=O)N=C(C)O,58,60
C=CC(CC(C=C)S(C)=O)NC(C)=O,C=CC(CC(C=C)S(C)=O)NC(=C)O,119,123
NCOC(=O)C(O)S,NCOC(O)=C(O)S,112,110
NCOC(=O)C(O)S,NCOC(O)C(=O)S,36,36
NCOC(=O)C(O)S,NCOC(O)C(O)=S,50,57